Reaction thermochemistry, computed (gas phase, 298.15 K, ±3 kJ/mol)

reaction	type	ΔH (kJ/mol)	Gibbs energy of reaction (kJ/mol)
C#CCC1CCC=C1C=C + ethylene (C=C) = C#CCC1CCC2CCCC=C12	Diels-Alder reaction with ethylene	-160.5	-101.7
C#CCC1CCC=C1C=C + bromine (BrBr) = C#CCC1CCC=C1C(Br)CBr	addition of bromine to the C=C bond	-108.8	-60.3
C#CCC1CCC=C1Oc1ccccc1 + hydrogen chloride (Cl) = C#CCC1CCC(Cl)C1Oc1ccccc1	addition of hydrogen chloride to the C=C bond	-56.1	-7.6
C#CCC1CCC=C1Oc1ccccc1 + chlorine (ClCl) = C#CCC1C(Oc2ccccc2)=CCC1Cl + hydrogen chloride (Cl)	chlorination of a saturated carbon	-127.0	-123.9
C1=C(C2CC2)CCC1 + hydrogen ([H][H]) = cyclopropylcyclopentane (C1CCC(C2CC2)C1)	hydrogenation of the C=C bond	-102.1	-64.9
C1=C(C2CC2)CCC1 + water (O) = OC1(C2CC2)CCCC1	addition of water to the C=C bond	-38.7	9.6
C1=C(C2CO2)C(C2CCC2)CC1 + chlorine (ClCl) = ClC1OC1C1=CCCC1C1CCC1 + hydrogen chloride (Cl)	chlorination of a saturated carbon	-133.1	-130.1
C1=C(C2CO2)C(C2CCC2)CC1 + hydrogen ([H][H]) = CCC(C)C1CCC=C1C1CO1	opening of the four-membered ring with hydrogen	-142.4	-110.4
C1=C(Oc2ccccc2)CCC1 + hydrogen chloride (Cl) = ClC1(Oc2ccccc2)CCCC1	addition of hydrogen chloride to the C=C bond	-59.0	-11.3
C1=C(Oc2ccccc2)CCC1 + bromine (BrBr) = BrC1CCCC1(Br)Oc1ccccc1	addition of bromine to the C=C bond	-112.7	-60.9
C1=C(c2ccccc2)C(c2ccco2)CC1 + water (O) = OC1(c2ccccc2)CCCC1c1ccco1	addition of water to the C=C bond	-30.9	18.4
C1=C(c2ccccc2)C(c2ccco2)CC1 + chlorine (ClCl) = ClC1C=C(c2ccccc2)C(c2ccco2)C1 + hydrogen chloride (Cl)	chlorination of a saturated carbon	-129.3	-127.7